Proton affinities of CSc1c[nH]c(S)n1 (computed, gas phase, 298.15 K, ±0.02 eV)

ion formed: atom; proton affinity (eV)
- CSc1c[nH]c(S)[nH+]1: N; 9.800
- C[SH+]c1c[nH]c(S)n1: S; 8.895
- CSc1c[nH]c([SH2+])n1: S; 7.879